Computed bond lengths and angles (isolated molecules, atoms numbered as in the SMILES, hydrogens last)

C=C[C@@H](OC/C=C\[S@@](C)=O)C(=O)O

bond,length (Å)
C1=C2,1.331
C2-C3,1.493
C3-O4,1.425
O4-C5,1.419
C5-C6,1.500
C6=C7,1.334
C7-S8,1.775
S8-C9,1.797
S8=O10,1.492
C3-C11,1.529
C11=O12,1.201
C11-O13,1.332

angle,value (degrees)
C1-C2-C3,122.8
C2-C3-O4,111.6
C2-C3-C11,112.6
O4-C3-C11,106.2
C3-O4-C5,112.3
O4-C5-C6,108.2
C5-C6-C7,125.8
C6-C7-S8,127.5
C7-S8-C9,96.4
C7-S8-O10,110.6
C9-S8-O10,107.1
C3-C11-O12,123.0
C3-C11-O13,114.6
O12-C11-O13,122.4

C=C[C@@H](OC/C=C\[S@](C)=O)C(=O)O

bond,length (Å)
C1=C2,1.330
C2-C3,1.503
C3-O4,1.410
O4-C5,1.404
C5-C6,1.489
C6=C7,1.334
C7-S8,1.790
S8-C9,1.790
S8=O10,1.494
C3-C11,1.534
C11=O12,1.204
C11-O13,1.319

angle,value (degrees)
C1-C2-C3,123.5
C2-C3-O4,112.5
C2-C3-C11,109.7
O4-C3-C11,110.6
C3-O4-C5,113.9
O4-C5-C6,110.4
C5-C6-C7,128.7
C6-C7-S8,125.0
C7-S8-C9,95.2
C7-S8-O10,108.8
C9-S8-O10,104.7
C3-C11-O12,118.9
C3-C11-O13,118.3
O12-C11-O13,122.8

C=C[C@@H](OC/C=C/[S@@](C)=O)C(N)=O

bond,length (Å)
C1=C2,1.331
C2-C3,1.500
C3-O4,1.414
O4-C5,1.416
C5-C6,1.496
C6=C7,1.329
C7-S8,1.774
S8-C9,1.799
S8=O10,1.480
C3-C11,1.533
C11-N12,1.352
C11=O13,1.214

angle,value (degrees)
C1-C2-C3,124.1
C2-C3-O4,110.3
C2-C3-C11,108.3
O4-C3-C11,112.5
C3-O4-C5,112.9
O4-C5-C6,113.4
C5-C6-C7,124.3
C6-C7-S8,118.9
C7-S8-C9,95.8
C7-S8-O10,107.3
C9-S8-O10,106.9
C3-C11-N12,114.8
C3-C11-O13,120.5
N12-C11-O13,124.7

C=C[C@@H](OC/C=C\[S@@](C)=O)C(N)=O

bond,length (Å)
C1=C2,1.330
C2-C3,1.496
C3-O4,1.420
O4-C5,1.423
C5-C6,1.501
C6=C7,1.334
C7-S8,1.776
S8-C9,1.797
S8=O10,1.486
C3-C11,1.535
C11-N12,1.347
C11=O13,1.218

angle,value (degrees)
C1-C2-C3,123.4
C2-C3-O4,107.1
C2-C3-C11,109.2
O4-C3-C11,113.8
C3-O4-C5,113.1
O4-C5-C6,108.0
C5-C6-C7,126.7
C6-C7-S8,127.0
C7-S8-C9,96.6
C7-S8-O10,110.0
C9-S8-O10,106.9
C3-C11-N12,115.4
C3-C11-O13,119.7
N12-C11-O13,124.8

C=C[C@@H](OC/C=C/[S@@](C)=O)N(C)C

bond,length (Å)
C1=C2,1.330
C2-C3,1.505
C3-O4,1.428
O4-C5,1.408
C5-C6,1.489
C6=C7,1.329
C7-S8,1.772
S8-C9,1.799
S8=O10,1.481
C3-N11,1.433
N11-C12,1.456
N11-C13,1.454

angle,value (degrees)
C1-C2-C3,124.5
C2-C3-O4,111.5
C2-C3-N11,111.2
O4-C3-N11,110.8
C3-O4-C5,113.1
O4-C5-C6,110.1
C5-C6-C7,123.9
C6-C7-S8,119.0
C7-S8-C9,95.8
C7-S8-O10,107.4
C9-S8-O10,106.9
C3-N11-C12,113.6
C3-N11-C13,111.9
C12-N11-C13,110.7

C=C[C@@H](OC/C=C/[S@](C)=O)N(C)C

bond,length (Å)
C1=C2,1.331
C2-C3,1.500
C3-O4,1.413
O4-C5,1.414
C5-C6,1.498
C6=C7,1.329
C7-S8,1.772
S8-C9,1.800
S8=O10,1.481
C3-N11,1.454
N11-C12,1.455
N11-C13,1.451

angle,value (degrees)
C1-C2-C3,122.9
C2-C3-O4,106.2
C2-C3-N11,115.3
O4-C3-N11,109.8
C3-O4-C5,112.7
O4-C5-C6,112.7
C5-C6-C7,123.8
C6-C7-S8,119.3
C7-S8-C9,95.6
C7-S8-O10,107.5
C9-S8-O10,106.8
C3-N11-C12,113.4
C3-N11-C13,112.0
C12-N11-C13,111.3